Computed conformers (gas phase, atoms numbered as in the SMILES, hydrogens last, from a machine-learned potential, ±0.1 kcal/mol)

COC(CCC(=O)O)OC

| conformer | shape | relative energy (kcal/mol) |
| --- | --- | --- |
| 1 | C1-O2-C3-C4 61°; O2-C3-C4-C5 54°; C3-C4-C5-C6 180°; C4-C5-C6-O7 3°; C5-C6-O8-H19 -180° | 0.00 |
| 2 | C1-O2-C3-C4 164°; O2-C3-C4-C5 -70°; C3-C4-C5-C6 65°; C4-C5-C6-O7 -121°; C5-C6-O8-H19 -179° | 0.54 |
| 3 | C1-O2-C3-C4 174°; O2-C3-C4-C5 59°; C3-C4-C5-C6 176°; C4-C5-C6-O7 -2°; C5-C6-O8-H19 -180° | 0.64 |
| 4 | C1-O2-C3-C4 86°; O2-C3-C4-C5 -179°; C3-C4-C5-C6 174°; C4-C5-C6-O7 -8°; C5-C6-O8-H19 179° | 1.19 |
| 5 | C1-O2-C3-C4 -131°; O2-C3-C4-C5 63°; C3-C4-C5-C6 -68°; C4-C5-C6-O7 122°; C5-C6-O8-H19 179° | 1.27 |

CC(C)(CCN)C(F)(F)F

| conformer | shape | relative energy (kcal/mol) |
| --- | --- | --- |
| 1 | C1-C2-C4-C5 61°; C2-C4-C5-N6 180°; C4-C5-N6-H21 -59°; C1-C2-C7-F8 180° | 0.00 |
| 2 | C1-C2-C4-C5 63°; C2-C4-C5-N6 -178°; C4-C5-N6-H21 -64°; C1-C2-C7-F8 60° | 0.15 |
| 3 | C1-C2-C4-C5 -40°; C2-C4-C5-N6 -61°; C4-C5-N6-H21 -63°; C1-C2-C7-F8 -177° | 0.19 |
| 4 | C1-C2-C4-C5 -75°; C2-C4-C5-N6 63°; C4-C5-N6-H21 -86°; C1-C2-C7-F8 -64° | 1.30 |
| 5 | C1-C2-C4-C5 164°; C2-C4-C5-N6 63°; C4-C5-N6-H21 48°; C1-C2-C7-F8 -68° | 2.10 |

C=C[SiH2]CC#CC

| conformer | shape | relative energy (kcal/mol) |
| --- | --- | --- |
| 1 | C1-C2-Si3-C4 -121°; C2-Si3-C4-C5 -60° | 0.00 |
| 2 | C1-C2-Si3-C4 115°; C2-Si3-C4-C5 -60° | 0.30 |
| 3 | C1-C2-Si3-C4 116°; C2-Si3-C4-C5 179° | 0.35 |